**Geometry, calculated (isolated molecules, Å, at the energy minimum)**

C=C(CO/C=C\CN)c1ccc(C#N)cc1, C13H14N2O:

30
C13H14N2O
C 2.3993 -1.2491 -0.0980
H 0.0023 1.1044 3.3988
C -1.0864 0.8376 1.5823
H 0.5825 2.1778 -0.0990
H 0.6773 -1.3942 -1.1787
C -0.8898 0.5759 -2.6851
C 0.1537 1.2612 2.3270
H 3.4076 -1.6556 -0.1827
N 1.6378 -1.7060 -1.2639
C -0.8308 0.4919 -4.1152
H 1.6072 -2.7175 -1.2860
C -1.7944 -0.2174 -1.9758
C -1.8418 -0.1366 -0.5936
C -2.2145 0.5889 2.2574
H -2.2341 0.6384 3.3373
H 0.7889 -1.0846 3.0110
C 1.2657 -0.7725 2.0872
C -1.0084 0.7419 0.1087
H 1.7632 -2.6830 1.4871
C -0.0355 1.4389 -1.9993
C 1.7991 -1.6335 1.2223
N -0.7932 0.4275 -5.2709
H 0.6749 2.0369 -2.5504
H 0.3634 2.3182 2.1663
C -0.0947 1.5142 -0.6157
H -3.1431 0.3596 1.7553
H 2.4850 -0.1660 -0.1538
O 1.3184 0.5809 1.8849
H -2.4411 -0.8989 -2.5089
H -2.5185 -0.7791 -0.0486

Rotational constants (GHz): 0.796, 0.390, 0.307

C=C(CO/C=C/CN)c1ccc(C(F)(F)F)cc1, C13H14F3NO:

32
C13H14F3NO
F -3.6434 -3.2668 2.6105
H -0.2281 3.0769 2.3465
F -5.0026 -2.0835 1.4400
O 0.6596 1.2095 -1.3003
H 1.3026 3.3123 1.3410
C -0.8419 0.6027 1.3887
H 2.8448 -2.1055 -3.4895
C 0.2820 1.4973 1.0311
N 3.6864 -1.5457 -3.5305
C -2.4447 -0.2145 3.0147
H 4.2669 0.4319 -3.6978
H 4.1892 -1.8231 -4.3628
C -2.4326 -1.1205 0.7828
C -2.9710 -1.0804 2.0641
H 2.7024 0.1390 -4.4457
C -1.3745 -0.2877 0.4497
H -2.8541 -0.1942 4.0138
C 1.2522 1.0332 -0.0168
C 0.4623 2.6889 1.6115
H -2.8448 -1.7938 0.0449
H 3.1763 0.1075 -1.4040
C 2.6434 0.2798 -2.3286
F -4.7228 -1.6496 3.5326
C 1.4137 0.7998 -2.3518
H 2.1740 1.6163 0.0393
H 0.8828 0.9583 -3.2811
C -1.3860 0.6162 2.6762
H -0.9747 -0.3062 -0.5533
H 1.4989 -0.0238 0.1219
C 3.3350 -0.1259 -3.5906
H -0.9632 1.2673 3.4282
C -4.0877 -2.0157 2.4154

Rotational constants (GHz): 0.738, 0.153, 0.133

C=C(CO/C=C\CN)c1ccc(C(F)(F)F)cc1, C13H14F3NO:

32
C13H14F3NO
H 0.1682 -0.0186 2.5784
H -1.3318 2.3957 -1.4571
C -1.4004 -1.5503 0.9955
H -1.5202 -1.4485 3.1069
C -1.5946 -2.0578 2.2176
C -1.3906 0.5484 -0.3705
H 1.8307 0.5572 -0.3126
H 2.4199 -0.9138 -2.7622
H 0.6537 -3.5076 -0.0713
C -1.0158 1.8685 -0.5679
C 0.2129 3.9222 0.1149
C 0.6470 -2.6329 -0.7140
O -0.5858 -2.2649 -1.1867
C 1.7585 -1.9826 -1.0506
C -0.1884 0.5159 1.7095
H 0.7888 -0.5085 -2.2300
H 2.4773 1.1792 -1.6635
F 0.7467 4.4991 1.1937
F -0.8063 4.6913 -0.2880
H 2.6967 -2.3611 -0.6681
H -1.7090 -3.4573 0.0852
C -0.2261 2.5139 0.3788
C -0.9940 -0.1445 0.7783
F 1.1381 3.9734 -0.8571
C -1.6176 -2.4116 -0.2226
H -1.9924 0.0545 -1.1189
H -2.5335 -2.1303 -0.7411
H -1.8594 -3.0980 2.3484
C 0.1905 1.8385 1.5189
N 2.4205 0.3366 -1.1061
H 0.8177 2.3351 2.2441
C 1.7985 -0.7410 -1.8818

Rotational constants (GHz): 0.702, 0.262, 0.223

C=C(CO/C=C/CN)c1ccc(Cl)cc1, C12H14ClNO:

29
C12H14ClNO
N -4.0026 -0.9123 3.3251
C 2.0278 2.3718 -1.6189
H -1.2544 -0.0627 -0.7102
H 0.1444 1.5888 -1.0075
H -1.1734 -1.7482 -0.1835
C 3.7220 0.7470 -2.1834
H -3.8442 1.0357 2.6498
H -2.7985 -0.4927 0.8928
C 3.3129 2.0665 -2.0427
H -2.5422 0.6133 3.7545
C 0.5494 -1.0936 -1.2639
H 4.7327 0.5261 -2.4924
H -0.4708 0.2315 2.7808
C 2.8222 -0.2729 -1.9097
C -3.1692 0.2292 2.9413
C -0.9663 -0.0947 1.8762
H -3.4156 -1.6658 3.6585
C 0.6273 -2.2727 -1.8919
H 3.1512 -1.2992 -1.9918
H -4.6227 -0.6599 4.0829
Cl 4.4282 3.3458 -2.3831
H 1.3788 -2.4707 -2.6422
C 1.5124 0.0020 -1.5059
C 1.1398 1.3391 -1.3459
C -0.5856 -0.8377 -0.3191
C -2.2980 -0.1459 1.7859
H 1.7295 3.4029 -1.5029
O -0.0542 -0.4104 0.9252
H -0.0810 -3.0604 -1.6780

Rotational constants (GHz): 1.124, 0.192, 0.169

C=C(CO/C=C\CN)c1ccc(Cl)cc1, C12H14ClNO:

29
C12H14ClNO
H 3.3775 0.6660 0.3570
H -2.7200 0.5687 1.9873
H 1.6299 -3.2138 0.7766
O -1.1034 1.8539 -0.6178
C 2.5881 -0.0297 0.1144
C -1.0049 1.3055 -1.9241
C -0.6046 -0.1478 -1.9141
H -1.9541 1.4150 -2.4568
C -1.2476 -1.0199 -2.6989
H 0.6688 0.2244 3.3662
H 1.5136 1.3562 -1.0967
H 0.0842 1.7742 1.5438
C -2.0630 1.2442 0.1467
C 0.5112 -0.5473 -1.0302
C 1.6047 -2.2239 0.3459
Cl 3.9139 -1.7887 1.6762
C -0.6379 1.2891 2.2054
H -0.2494 -2.5230 -0.6697
H -0.2584 1.9142 -2.4334
H -2.0865 -0.7043 -3.3036
C 2.6162 -1.3165 0.6335
C 0.5579 -1.8306 -0.4767
H -0.9425 -2.0538 -2.7735
H -2.9792 0.9908 -0.3775
C 1.5348 0.3481 -0.7088
C -1.8957 1.0139 1.4468
H -0.8528 1.9799 3.0228
N -0.1492 0.0406 2.7994
H 0.1480 -0.5854 2.0599

Rotational constants (GHz): 0.798, 0.373, 0.299

C=C(CO/C=C\CN)c1cccs1, C10H13NOS:

26
C10H13NOS
C -1.4263 1.4043 0.9686
H -1.2621 -1.6603 -0.5101
C 0.7184 2.2959 -1.7905
H 0.8289 1.9295 -2.8020
S 1.0452 -0.7844 -2.3117
H 0.4934 3.1262 0.5991
C 1.5627 -2.2505 -1.5964
H -2.4835 -1.4082 2.1273
H 0.4630 3.3383 -1.6642
H 1.7654 -0.4381 1.1946
C 1.6279 -0.7628 0.1752
C 1.2046 0.0784 -0.8248
H -0.8038 -1.0041 1.7733
H 2.1783 -2.8984 0.3671
H 1.7289 2.0035 1.1963
O -0.1507 1.3573 1.4681
H 1.6313 -3.1453 -2.1913
C 0.8974 1.5044 -0.7251
H -1.6940 -2.8798 0.4676
C 0.7802 2.0726 0.6656
N -1.9355 -1.9353 0.1963
C 1.8403 -2.0947 -0.2683
C -1.8109 -1.0393 1.3509
H -3.2290 0.4726 0.5725
C -2.2232 0.3389 0.9472
H -1.7469 2.3793 0.6144

Rotational constants (GHz): 0.873, 0.657, 0.477